Isomers (calculated, isolated molecules, 298.15 K):

C8H12N2O2 (±0.01 eV):

isomer: enthalpy above the lowest of these (eV)
CC#CC/N=C(/CC(N)=O)OC: 0.175
CC#CC/N=C(\CC(N)=O)OC: 0.000

C4H12BNO4 (±0.02 eV):

NCCOCOCB(O)O: 1.063
CN(C)C(O)(O)CB(O)O: 0.000

C7H12N2O (±0.02 eV):

C=C[C@H](C=O)N/C=C/CN: 1.503
C=C[C@H](N)N/C=C\C(C)=O: 0.589
C=CCN/C=C\NC(C)=O: 0.551
C=C[C@H](C)N/C=C\C(N)=O: 0.000

C16H30N2O2S2 (±0.014 eV):

O=S(=O)(C1CCNCC1)[C@H]1CCCCS[C@H]2NCCCC[C@H]12: 0.218
O=S(=O)(C1CCNCC1)[C@H]1CCCCS[C@@H]2NCCCC[C@@H]21: 0.146
O=S(=O)(C1CCNCC1)[C@H]1CCCCS[C@H]2NCCCC[C@@H]12: 0.098
O=S(=O)(C1CCNCC1)[C@H]1CCCCS[C@@H]2NCCCC[C@H]21: 0.000